## Bond dissociation enthalpies of CC(=O)Oc1ncccc1CN, calculated (gas phase, 298.15 K, ±0.02 eV)

bond	radicals formed	bond dissociation enthalpy (eV)
C-C	[CH3] + NCc1cccnc1O[C]=O	4.034
C-O	C[C]=O + NCc1cccnc1[O]	3.426
C-O	CC([O])=O + NCc1[c]nccc1	4.298
C-C	CC(=O)Oc1[c]cccn1 + [CH2]N	4.253
C-N	[CH2]c1cccnc1OC(C)=O + [NH2]	3.234
C-H	[CH2]C(=O)Oc1ncccc1CN + [H]	4.276
C-H	CC(=O)Oc1n[c]ccc1CN + [H]	4.704
C-H	CC(=O)Oc1nc[c]cc1CN + [H]	4.943
C-H	CC(=O)Oc1ncc[c]c1CN + [H]	4.868
C-H	CC(=O)Oc1ncccc1[CH]N + [H]	3.509
N-H	CC(=O)Oc1ncccc1C[NH] + [H]	4.338